## Calculated enthalpies of isomers (isolated molecules, 298.15 K)

### C6H9NO4 (±0.2 kcal/mol)

isomer	ΔH relative to the lowest isomer listed (kcal/mol)
CC(=O)OC/C(=N\O)[C@@H]1CO1	1.0
CC(=O)OC/C(=N/O)[C@@H]1CO1	0.0

### C7H13N3O2 (±0.2 kcal/mol)

isomer	ΔH relative to the lowest isomer listed (kcal/mol)
CC(=O)[C@@H]1NCNC[C@H]1C(N)=O	1.9
CC(=O)[C@@H]1NCNC[C@@H]1C(N)=O	0.0

### C7H6ClN5O (±0.6 kcal/mol)

isomer	ΔH relative to the lowest isomer listed (kcal/mol)
Clc1nc(NCc2cnnnc2)co1	43.1
O=C(Nc1cnn[nH]1)n1cccc1Cl	0.0

### C4H5F3O3S (±0.5 kcal/mol)

isomer	ΔH relative to the lowest isomer listed (kcal/mol)
C[S@@](=O)[C@@H]1O[C@H]1OC(F)(F)F	55.4
CS(=O)(=O)[C@@H]1O[C@H]1C(F)(F)F	46.7
CS(=O)(=O)/C=C/OC(F)(F)F	32.0
CS(=O)(=O)C(=O)CC(F)(F)F	22.0
O=C(COC(F)(F)F)[C@@H](O)S	16.5
O=C(OCC(F)(F)F)[C@@H](O)S	7.7
O=C(OCS)[C@@H](O)C(F)(F)F	7.6
O=C(O)CSCOC(F)(F)F	0.0

### C8H13NS (±0.5 kcal/mol)

isomer	ΔH relative to the lowest isomer listed (kcal/mol)
C=CC(C=C)S/C=C\CN	56.9
C=C[C@@H](S/C=C\N)C1CC1	55.0
C=CC[C@@H](C=C)N/C=C\S	52.4
C#C[C@@H]1CCC[C@@H](SC)N1	51.3
C=C/C=C/S[C@@H](C=C)CN	50.9
CN(C)/C=C/C=C/C=C\S	48.7
C=C[C@@H](SC#N)C(C)(C)C	29.0
CC(C)(C)CC(=S)CC#N	23.5
CC[C@@H](N)Cc1cccs1	11.0
CS[C@@H]1CCC[C@H](C#N)C1	8.4
CC(C)(C)Cc1cnsc1	8.0
Cc1csc(C(C)(C)C)n1	0.0

### C12H22F3NO5S (±0.3 kcal/mol)

isomer	ΔH relative to the lowest isomer listed (kcal/mol)
CN(C)[C@@]1(OC(F)(F)F)COCO[C@@H]1S(=O)(=O)CC(C)(C)C	0.2
CN(C)[C@@]1(OC(F)(F)F)COCO[C@H]1S(=O)(=O)CC(C)(C)C	0.0